# Proton affinities, computed (gas phase, 298.15 K, ±2 kJ/mol)

## O=C(O)CC(=O)CC(O)Cc1ccccc1

ion formed: atom | proton affinity (kJ/mol)
O=C(O)CC(=[OH+])CC(O)Cc1ccccc1: O | 891
O=C(O)CC(=O)CC([OH2+])Cc1ccccc1: O | 882

## O=C(O)CCC(=O)CC(O)c1ccccc1

O=C(O)CCC(=[OH+])CC(O)c1ccccc1: O | 902
O=C(O)CCC(=O)CC([OH2+])c1ccccc1: O | 871

## O=CCC(=O)CC(O)c1ccc([N+](=O)[O-])cc1

O=CCC(=[OH+])CC(O)c1ccc([N+](=O)[O-])cc1: O | 842

## CC(=O)CC(O)CC=O

CC(=O)CC([OH2+])CC=O: O | 878
CC(=[OH+])CC(O)CC=O: O | 878

## CC(C)(C)C(O)CC=O

CC(C)(C)C([OH2+])CC=O: O | 851
CC(C)(C)C(O)CC=[OH+]: O | 850

## CC(C)C(O)CC=O

CC(C)C([OH2+])CC=O: O | 848
CC(C)C(O)CC=[OH+]: O | 847